Computed enthalpies of isomers (isolated molecules, 298.15 K)

C13H19NO2 (±0.7 kcal/mol)

| isomer | relative enthalpy (kcal/mol) |
| --- | --- |
| CCCC(=O)O[C@@H](C)Cc1ccc(N)cc1 | 0.0 |
| CC(C)(C)COC(=O)c1cccc(CN)c1 | 4.8 |
| CC(C)(C)COC(=O)[C@@H](N)c1ccccc1 | 5.7 |
| CCOc1ccc2c(c1N(C)C)CC[C@@H]2O | 36.1 |
| COC(Cc1ccc(N)cc1)(OC)C1CC1 | 50.2 |
| CC(C)(C)CCCc1ccc([N+](=O)[O-])cc1 | 69.6 |

C11H13N7O4 (±0.9 kcal/mol)

| isomer | relative enthalpy (kcal/mol) |
| --- | --- |
| NC(=O)N(N)[C@@H](c1cnn[nH]1)[C@H](O)C(=O)Oc1ccccn1 | 0.0 |
| O=C(O)c1cncnc1Oc1nnn(CN[C@@H]2CCCO2)n1 | 13.0 |
| O=C(O)n1cnc(O[C@@H]2CCCc3nnc(NO)nc3C2)n1 | 28.0 |

C19H29N2OP (±0.3 kcal/mol)

| isomer | relative enthalpy (kcal/mol) |
| --- | --- |
| CC(=O)[C@@H]1c2c[nH]cc2[C@@H](C#N)C[C@H]1[C@@H](C)[P@](C)CC(C)(C)C | 0.0 |
| CC(=O)[C@@H]1c2c[nH]cc2[C@@H](C#N)C[C@H]1[C@H](C)[P@@](C)CC(C)(C)C | 0.2 |
| CC(=O)[C@@H]1c2c[nH]cc2[C@@H](C#N)C[C@H]1[C@H](C)[P@](C)CC(C)(C)C | 0.2 |
| CC(=O)[C@@H]1c2c[nH]cc2[C@@H](C#N)C[C@@H]1[C@H](C)[P@](C)CC(C)(C)C | 2.3 |

C9H11NO2 (±0.2 kcal/mol)

| isomer | relative enthalpy (kcal/mol) |
| --- | --- |
| N#CCCC(=O)/C=C(\O)C1CC1 | 0.0 |
| N#CCCC(=O)/C=C(/O)C1CC1 | 11.1 |

C8H14O4 (±0.5 kcal/mol)

| isomer | relative enthalpy (kcal/mol) |
| --- | --- |
| CCCC(=O)C[C@@H](O)CC(=O)O | 0.0 |
| CC[C@@H](O)CC(=O)CCC(=O)O | 1.5 |
| CCCC(=O)C[C@@H](O)OC(C)=O | 2.1 |
| CC(C)[C@@H](O)CC(=O)CC(=O)O | 2.4 |
| CC[C@@H](O)CC(=O)COC(C)=O | 10.1 |
| CC(=O)CCC(=O)C[C@@H](O)CO | 16.1 |
| CC(=O)[C@@H](O)CC(=O)CCCO | 19.5 |
| CC(=O)CC(=O)C[C@@H](O)CCO | 20.1 |
| COCCC(=O)C[C@@H](O)C(C)=O | 30.1 |
| COC(CC=O)(CC(C)=O)OC | 41.4 |
| O=C(C[C@@H](O)CCO)C[C@@H]1CO1 | 48.1 |
| C=CCC(OC)(OC)C(=O)OC | 49.8 |

C13H16SSi (±0.7 kcal/mol)

| isomer | relative enthalpy (kcal/mol) |
| --- | --- |
| C[Si](C)(C)c1ccc(-c2ccccc2)s1 | 0.0 |
| C[Si](C)(C)c1cccc(-c2cccs2)c1 | 4.3 |